## Conformers, computed (isolated molecules, atoms numbered as in the SMILES, hydrogens last, machine-learned potential, ±0.1 kcal/mol)

### CO[C@H]1CCC[C@H]1Oc1cccc(/C(C)=N\O)c1

conformer: shape, energy above the lowest (kcal/mol)
1: C1-O2-C3-C4 -179°; C6-C7-O8-C9 -81°; C7-O8-C9-C10 -177°; C12-C13-C14-C15 -36°; C14-N16-O17-H36 -176°, 0.00
2: C1-O2-C3-C4 161°; C6-C7-O8-C9 -166°; C7-O8-C9-C10 1°; C12-C13-C14-C15 47°; C14-N16-O17-H36 177°, 0.51
3: C1-O2-C3-C4 -180°; C6-C7-O8-C9 -77°; C7-O8-C9-C10 1°; C12-C13-C14-C15 -134°; C14-N16-O17-H36 177°, 0.51
4: C1-O2-C3-C4 165°; C6-C7-O8-C9 -167°; C7-O8-C9-C10 2°; C12-C13-C14-C15 -135°; C14-N16-O17-H36 177°, 0.62
5: C1-O2-C3-C4 180°; C6-C7-O8-C9 -80°; C7-O8-C9-C10 -1°; C12-C13-C14-C15 -46°; C14-N16-O17-H36 -177°, 0.63

### CO[C@H]1CCC[C@@H]1Oc1cccc(/C(C)=N/O)c1

1: C1-O2-C3-C4 69°; C6-C7-O8-C9 174°; C7-O8-C9-C10 -179°; C12-C13-C14-C15 -170°; C14-N16-O17-H36 180°, 0.00
2: C1-O2-C3-C4 69°; C6-C7-O8-C9 174°; C7-O8-C9-C10 -179°; C12-C13-C14-C15 -159°; C14-N16-O17-H36 -180°, 0.00
3: C1-O2-C3-C4 75°; C6-C7-O8-C9 175°; C7-O8-C9-C10 -178°; C12-C13-C14-C15 27°; C14-N16-O17-H36 180°, 0.01
4: C1-O2-C3-C4 70°; C6-C7-O8-C9 173°; C7-O8-C9-C10 1°; C12-C13-C14-C15 21°; C14-N16-O17-H36 180°, 0.66
5: C1-O2-C3-C4 80°; C6-C7-O8-C9 173°; C7-O8-C9-C10 -6°; C12-C13-C14-C15 -156°; C14-N16-O17-H36 -180°, 1.51

### CO[C@H]1CCC[C@@H]1Oc1cccc(/C(C)=N\O)c1

1: C1-O2-C3-C4 72°; C6-C7-O8-C9 174°; C7-O8-C9-C10 -177°; C12-C13-C14-C15 139°; C14-N16-O17-H36 -177°, 0.00
2: C1-O2-C3-C4 167°; C6-C7-O8-C9 78°; C7-O8-C9-C10 -180°; C12-C13-C14-C15 43°; C14-N16-O17-H36 176°, 0.98
3: C1-O2-C3-C4 170°; C6-C7-O8-C9 76°; C7-O8-C9-C10 -1°; C12-C13-C14-C15 -45°; C14-N16-O17-H36 -177°, 1.45
4: C1-O2-C3-C4 165°; C6-C7-O8-C9 171°; C7-O8-C9-C10 -5°; C12-C13-C14-C15 -131°; C14-N16-O17-H36 176°, 1.91
5: C1-O2-C3-C4 166°; C6-C7-O8-C9 78°; C7-O8-C9-C10 2°; C12-C13-C14-C15 44°; C14-N16-O17-H36 176°, 1.96